# Geometry and vibrations (computed, gas phase, Å, at the energy minimum)

## O[C@@H](c1ncncc1C(F)F)C1CCCCC1, C12H16F2N2O

Frequencies (harmonic, cm-1): 36, 44, 57, 68, 116, 142, 146, 196, 222, 237, 268, 275, 326, 338, 363, 408, 434, 439, 456, 504, 547, 574, 595, 643, 692, 718, 785, 800, 819, 838, 865, 890, 904, 915, 947, 956, 977, 1016, 1025, 1057, 1072, 1093, 1096, 1098, 1118, 1133, 1172, 1174, 1182, 1206, 1228, 1263, 1278, 1293, 1299, 1306, 1312, 1321, 1345, 1350, 1374, 1380, 1389, 1390, 1394, 1409, 1421, 1440, 1467, 1489, 1491, 1494, 1495, 1499, 1512, 1607, 1634, 3015, 3016, 3022, 3026, 3027, 3035, 3071, 3074, 3075, 3079, 3083, 3085, 3098, 3160, 3196, 3750
Zero-point energy: 7.481 eV
Entropy at 298.15 K (vibrations below 60 cm^-1 counted as 60): 517.8 J/(mol K)
Rotational constants (GHz): 0.709, 0.333, 0.278

33
O[C@@H](c1ncncc1C(F)F)C1CCCCC1 C12H16F2N2O
H -0.69 -1.64 2.36
O 0.01 -0.35 -2.37
C 0.26 -3.25 1.30
H 0.31 -3.90 2.18
H 0.62 0.03 0.90
H 1.36 -2.19 -1.03
H -1.74 -0.57 0.39
H 1.36 4.02 0.51
N -2.36 3.53 -0.58
N -1.78 1.37 -1.39
H 2.39 -3.28 0.94
F 1.79 2.12 0.90
H -3.65 2.22 -1.51
C 1.53 -1.61 -0.12
C -2.63 2.37 -1.17
H -1.82 -2.74 1.59
C -1.09 3.69 -0.19
H 2.48 -1.09 -0.24
F 2.11 3.05 -1.05
H 1.85 -1.98 1.97
C 1.29 3.04 0.03
H -1.18 -1.88 -0.64
C -0.12 2.72 -0.37
H -0.85 4.64 0.27
C -0.93 -1.30 0.25
C -0.86 -2.23 1.46
C -0.52 1.52 -0.98
C 1.60 -2.55 1.08
H -0.95 -0.26 -2.44
H 0.04 -3.90 0.45
C 0.39 0.33 -1.20
C 0.40 -0.59 0.03
H 1.41 0.69 -1.37

## O[C@@H](c1ncns1)[C@@H]1CC[C@@H]2CC[C@]21F, C10H13FN2OS

Frequencies (harmonic, cm-1): 34, 38, 62, 133, 184, 187, 212, 248, 273, 294, 314, 381, 423, 459, 503, 516, 559, 610, 626, 654, 670, 705, 725, 766, 795, 803, 830, 864, 888, 893, 927, 928, 955, 971, 986, 1017, 1044, 1084, 1118, 1142, 1155, 1182, 1190, 1205, 1210, 1212, 1235, 1252, 1268, 1277, 1290, 1298, 1304, 1309, 1328, 1342, 1395, 1408, 1429, 1443, 1476, 1493, 1501, 1514, 1532, 3036, 3053, 3070, 3082, 3086, 3088, 3096, 3119, 3137, 3151, 3164, 3227, 3786
Zero-point energy: 6.147 eV
Entropy at 298.15 K (vibrations below 60 cm^-1 counted as 60): 471.2 J/(mol K)
Rotational constants (GHz): 1.064, 0.398, 0.352

28
O[C@@H](c1ncns1)[C@@H]1CC[C@@H]2CC[C@]21F C10H13FN2OS
H 0.87 -0.88 -2.04
H 1.79 2.43 -0.07
H 0.75 0.90 2.16
H -1.02 -2.02 1.21
C 0.31 -0.34 0.55
F 0.97 -1.37 -0.20
H 2.28 1.17 -1.19
S -2.14 -1.17 -2.71
C 1.76 1.35 -0.25
C 0.27 0.87 -0.35
H 3.06 -0.24 0.54
N -3.68 -1.11 -2.12
H 3.10 1.23 1.52
H -4.66 0.11 -0.75
C -0.55 -1.10 1.57
C -3.73 -0.12 -1.26
C 1.24 0.06 1.66
H -0.26 1.65 -2.27
C -0.23 0.68 -1.78
C -1.64 0.15 -1.75
O 0.58 -0.14 -2.59
H 0.66 -1.14 3.50
C 2.46 0.58 0.92
H -1.28 -0.45 2.03
H 1.33 -2.10 2.16
C 0.76 -1.21 2.42
N -2.61 0.62 -1.01
H -0.39 1.60 0.12

## O[C@@H](c1ncns1)[C@H]1CC[C@@H]2CC[C@@]21F, C10H13FN2OS

Frequencies (harmonic, cm-1): 33, 49, 73, 109, 126, 181, 200, 248, 254, 284, 298, 382, 436, 456, 463, 528, 548, 594, 630, 646, 685, 714, 725, 785, 797, 806, 830, 861, 893, 922, 926, 936, 959, 974, 1022, 1024, 1068, 1097, 1109, 1146, 1164, 1169, 1178, 1202, 1212, 1223, 1247, 1250, 1265, 1274, 1287, 1304, 1307, 1327, 1333, 1345, 1366, 1381, 1400, 1465, 1484, 1496, 1504, 1513, 1544, 3002, 3048, 3054, 3062, 3074, 3078, 3099, 3110, 3119, 3133, 3147, 3230, 3823
Zero-point energy: 6.140 eV
Entropy at 298.15 K (vibrations below 60 cm^-1 counted as 60): 477.3 J/(mol K)
Rotational constants (GHz): 1.200, 0.326, 0.307

28
O[C@@H](c1ncns1)[C@H]1CC[C@@H]2CC[C@@]21F C10H13FN2OS
H 0.08 -0.38 2.87
F 2.46 0.21 -0.37
H 0.68 -3.16 0.54
H -1.22 -1.60 -0.69
C -0.18 -1.40 -0.46
N -2.45 1.51 -0.96
C 0.07 0.07 -0.11
S -1.94 0.85 -3.33
N -3.52 1.17 -2.98
H 2.41 -1.73 1.41
O 0.72 0.68 -2.41
H 1.70 -0.65 3.53
C -3.59 1.49 -1.71
H -0.49 -2.27 1.51
C 1.14 -0.40 2.63
H 0.29 2.05 -0.92
H 2.66 1.07 2.03
C 1.60 0.86 1.86
H 0.42 -1.67 -1.33
C -1.45 1.17 -1.73
C 1.43 -1.26 1.36
H -0.66 0.39 0.63
C -0.03 1.06 -1.27
C 1.44 0.05 0.58
H 1.03 1.78 1.96
C 0.32 -2.16 0.79
H 1.62 0.53 -2.12
H -4.53 1.75 -1.27